Calculated enthalpies of isomers of C7H12O2 (isolated molecules, 298.15 K, from a machine-learned potential, ±0.008 eV):

isomer: relative enthalpy (eV)
- CCC/C(O)=C/C(C)=O: 0.000
- CCC/C(O)=C\C(C)=O: 0.432